## Reaction enthalpies from bond strengths, calculated (gas phase, 298.15 K, bond dissociation enthalpies in kJ/mol, from a machine-learned potential, ±2 kJ/mol)

CC(C)CCC(=O)O + N (ammonia) -> CC(C)CN + CC(=O)O (acetic acid); broken C-C in CC(C)CCC(=O)O 359, N-H in N (ammonia) 449; formed C-N in CC(C)CN 358, C-H in CC(=O)O (acetic acid) 413; ΔH 808 - 771 = 37 kJ/mol

CC(CC#N)C(=O)O + CCl (chloromethane) -> CC(=O)O (acetic acid) + CC(Cl)CC#N; broken C-C in CC(CC#N)C(=O)O 384, C-Cl in CCl (chloromethane) 350; formed C-C in CC(=O)O (acetic acid) 392, C-Cl in CC(Cl)CC#N 355; ΔH 734 - 747 = -13 kJ/mol

CC(CC(=O)O)C(=O)O + Br (hydrogen bromide) -> O=C(O)CBr + CCC(=O)O (propionic acid); broken C-C in CC(CC(=O)O)C(=O)O 331, Br-H in Br (hydrogen bromide) 365; formed C-Br in O=C(O)CBr 260, C-H in CCC(=O)O (propionic acid) 392; ΔH 696 - 652 = 44 kJ/mol

CC(Oc1ccccc1)C(=O)O + ClCl (chlorine) -> CCl (chloromethane) + O=C(O)C(Cl)Oc1ccccc1; broken C-C in CC(Oc1ccccc1)C(=O)O 337, Cl-Cl in ClCl (chlorine) 242; formed C-Cl in CCl (chloromethane) 350, C-Cl in O=C(O)C(Cl)Oc1ccccc1 294; ΔH 579 - 644 = -65 kJ/mol

CCCC(C(=O)O)C(C)C + F (hydrogen fluoride) -> CF (fluoromethane) + CCC(C(=O)O)C(C)C; broken C-C in CCCC(C(=O)O)C(C)C 376, F-H in F (hydrogen fluoride) 570; formed C-F in CF (fluoromethane) 461, C-H in CCC(C(=O)O)C(C)C 426; ΔH 946 - 887 = 59 kJ/mol